## Computed reaction enthalpies from bond strengths (gas phase, 298.15 K, bond dissociation enthalpies in kJ/mol, ±2 kJ/mol)

COC(=O)C1CCCC(C=O)O1 + CCl → COC(C)=O + O=CC1CCCC(Cl)O1: ΔH -31.9 kJ/mol
  broken: C-C in COC(=O)C1CCCC(C=O)O1 369.7, C-Cl in CCl 349.7
  formed: C-C in COC(C)=O 395.3, C-Cl in O=CC1CCCC(Cl)O1 356.0

COC(=O)C1CCCC(OC(C)=O)O1 + Cl → COC(=O)Cl + CC(=O)OC1CCCCO1: ΔH 34.7 kJ/mol
  broken: C-C in COC(=O)C1CCCC(OC(C)=O)O1 370.7, Cl-H in Cl 431.1
  formed: C-Cl in COC(=O)Cl 359.7, C-H in CC(=O)OC1CCCCO1 407.4

COC(=O)C1CCCC(OC)O1 + Cl → COC1CCCC(Cl)O1 + COC=O: ΔH 32.3 kJ/mol
  broken: C-C in COC(=O)C1CCCC(OC)O1 370.5, Cl-H in Cl 431.1
  formed: C-Cl in COC1CCCC(Cl)O1 353.4, C-H in COC=O 415.9